Conformers (computed, gas phase, atoms numbered as in the SMILES, hydrogens last, machine-learned potential, ±0.1 kcal/mol)

CC(=O)O/C=N/C[N+](=O)[O-]

{"conformer": "1", "shape": "C1-C2-O4-C5 176°; C2-O4-C5-N6 175°; C5-N6-C7-N8 -103°; N6-C7-N8-O9 46°", "energy_above_the_lowest_kcal_per_mol": 0.00}
{"conformer": "2", "shape": "C1-C2-O4-C5 -45°; C2-O4-C5-N6 -17°; C5-N6-C7-N8 -104°; N6-C7-N8-O9 -147°", "energy_above_the_lowest_kcal_per_mol": 3.81}
{"conformer": "3", "shape": "C1-C2-O4-C5 160°; C2-O4-C5-N6 -41°; C5-N6-C7-N8 114°; N6-C7-N8-O9 -42°", "energy_above_the_lowest_kcal_per_mol": 4.20}

COC(=O)[C@H](N)C(=O)NCOC(C)=O

{"conformer": "1", "shape": "C1-O2-C3-O4 5°; O2-C3-C5-N6 -147°; C3-C5-N6-H19 -35°; C3-C5-C7-O8 -38°; C5-C7-N9-C10 176°", "energy_above_the_lowest_kcal_per_mol": 0.00}
{"conformer": "2", "shape": "C1-O2-C3-O4 -4°; O2-C3-C5-N6 56°; C3-C5-N6-H19 -44°; C3-C5-C7-O8 -34°; C5-C7-N9-C10 174°", "energy_above_the_lowest_kcal_per_mol": 1.25}
{"conformer": "3", "shape": "C1-O2-C3-O4 5°; O2-C3-C5-N6 -147°; C3-C5-N6-H19 81°; C3-C5-C7-O8 -33°; C5-C7-N9-C10 -176°; hydrogen bond N9-H···N6 2.16 Å", "energy_above_the_lowest_kcal_per_mol": 1.99}
{"conformer": "4", "shape": "C1-O2-C3-O4 6°; O2-C3-C5-N6 -146°; C3-C5-N6-H19 -35°; C3-C5-C7-O8 -38°; C5-C7-N9-C10 175°", "energy_above_the_lowest_kcal_per_mol": 2.08}
{"conformer": "5", "shape": "C1-O2-C3-O4 0°; O2-C3-C5-N6 17°; C3-C5-N6-H19 -152°; C3-C5-C7-O8 134°; C5-C7-N9-C10 178°; hydrogen bond N9-H···O4 2.09 Å", "energy_above_the_lowest_kcal_per_mol": 2.90}

CNc1nc(S(N)(=O)=O)c(N)s1

{"conformer": "1", "shape": "C1-N2-C3-N4 158°; N4-C5-S6-N7 -58°; C5-S6-N7-H17 66°; C5-C10-N11-H19 140°; hydrogen bond N11-H···O8 2.04 Å", "energy_above_the_lowest_kcal_per_mol": 0.00}
{"conformer": "2", "shape": "C1-N2-C3-N4 13°; N4-C5-S6-N7 66°; C5-S6-N7-H17 -121°; C5-C10-N11-H19 -145°; hydrogen bond N11-H···O9 2.02 Å", "energy_above_the_lowest_kcal_per_mol": 0.79}
{"conformer": "3", "shape": "C1-N2-C3-N4 -11°; N4-C5-S6-N7 -61°; C5-S6-N7-H17 -110°; C5-C10-N11-H19 -13°; hydrogen bond N11-H···O8 2.02 Å", "energy_above_the_lowest_kcal_per_mol": 0.87}
{"conformer": "4", "shape": "C1-N2-C3-N4 160°; N4-C5-S6-N7 64°; C5-S6-N7-H17 109°; C5-C10-N11-H19 -141°; hydrogen bond N11-H···O9 2.02 Å", "energy_above_the_lowest_kcal_per_mol": 1.33}

C=C/C=C\C=C

{"conformer": "1", "shape": "C1-C2-C3-C4 -180°; C3-C4-C5-C6 -179°", "energy_above_the_lowest_kcal_per_mol": 0.00}
{"conformer": "2", "shape": "C1-C2-C3-C4 -42°; C3-C4-C5-C6 175°", "energy_above_the_lowest_kcal_per_mol": 3.15}

C=C/C=C(\S)C(=O)C1CC1

{"conformer": "1", "shape": "C1-C2-C3-C4 -179°; C3-C4-S5-H15 -180°; C3-C4-C6-O7 -180°; C4-C6-C8-C9 148°", "energy_above_the_lowest_kcal_per_mol": 0.00}
{"conformer": "2", "shape": "C1-C2-C3-C4 12°; C3-C4-S5-H15 172°; C3-C4-C6-O7 -168°; C4-C6-C8-C9 -139°", "energy_above_the_lowest_kcal_per_mol": 2.86}
{"conformer": "3", "shape": "C1-C2-C3-C4 -176°; C3-C4-S5-H15 -143°; C3-C4-C6-O7 25°; C4-C6-C8-C9 -135°", "energy_above_the_lowest_kcal_per_mol": 3.25}

COC(F)(F)[C@H]1C[C@H](C[C@@H]2CSCN2)S[C@@]1(C)Sc1ccccc1

{"conformer": "1", "shape": "C1-O2-C3-F4 53°; O2-C3-C6-C7 -169°; C7-C8-C9-C10 74°; C8-C9-C10-C11 -173°; S15-C16-S18-C19 -170°", "energy_above_the_lowest_kcal_per_mol": 0.00}
{"conformer": "2", "shape": "C1-O2-C3-F4 -50°; O2-C3-C6-C7 -46°; C7-C8-C9-C10 75°; C8-C9-C10-C11 -172°; S15-C16-S18-C19 48°", "energy_above_the_lowest_kcal_per_mol": 0.57}
{"conformer": "3", "shape": "C1-O2-C3-F4 60°; O2-C3-C6-C7 74°; C7-C8-C9-C10 -177°; C8-C9-C10-C11 -58°; S15-C16-S18-C19 -165°", "energy_above_the_lowest_kcal_per_mol": 1.75}
{"conformer": "4", "shape": "C1-O2-C3-F4 59°; O2-C3-C6-C7 -45°; C7-C8-C9-C10 83°; C8-C9-C10-C11 -67°; S15-C16-S18-C19 -169°", "energy_above_the_lowest_kcal_per_mol": 2.90}
{"conformer": "5", "shape": "C1-O2-C3-F4 -56°; O2-C3-C6-C7 50°; C7-C8-C9-C10 61°; C8-C9-C10-C11 -180°; S15-C16-S18-C19 -64°", "energy_above_the_lowest_kcal_per_mol": 3.97}